Relaxed molecules, calculated positions (Å). Atoms in the order of the SMILES, hydrogens last

OC(O)CC1CCC1

atom x y z
O1 2.668 1.080 1.489
C2 1.324 1.056 1.083
O3 0.879 2.342 0.724
C4 1.091 0.154 -0.108
C5 -0.370 0.015 -0.474
C6 -1.313 -0.727 0.503
C7 -2.028 -1.332 -0.725
C8 -0.765 -1.016 -1.554
H9 3.193 1.335 0.725
H10 0.781 0.692 1.958
H11 1.015 2.916 1.482
H12 1.506 -0.828 0.131
H13 1.658 0.559 -0.953
H14 -0.787 0.991 -0.719
H15 -1.899 -0.135 1.202
H16 -0.766 -1.495 1.055
H17 -2.870 -0.714 -1.034
H18 -2.352 -2.368 -0.665
H19 -0.074 -1.860 -1.549
H20 -0.891 -0.663 -2.576

Bonds of each atom but hydrogen, with their lengths:
O1: C2 1.404, H9 0.961
C2: O1 1.404, O3 1.407, C4 1.512, H10 1.092
O3: C2 1.407, H11 0.960
C4: C2 1.512, C5 1.513, H12 1.093, H13 1.095
C5: C4 1.513, C6 1.547, C8 1.544, H14 1.089
C6: C5 1.547, C7 1.544, H15 1.087, H16 1.093
C7: C6 1.544, C8 1.543, H17 1.089, H18 1.087
C8: C5 1.544, C7 1.543, H19 1.091, H20 1.089

C=C[C@@H](OC/C=C\NC(C)=O)[S@@](C)=O

atom x y z
C1 -1.145 2.934 1.780
C2 -0.195 2.094 2.185
C3 0.333 0.984 1.342
O4 1.724 1.012 1.400
C5 2.426 0.386 0.297
C6 2.030 0.915 -1.040
C7 1.197 0.292 -1.887
N8 0.540 -0.899 -1.622
C9 -0.279 -1.490 -2.556
C10 -0.935 -2.765 -2.090
O11 -0.448 -1.030 -3.668
S12 -0.246 -0.641 2.032
C13 -1.972 -0.468 1.577
O14 0.295 -1.705 1.125
H15 -1.587 2.851 0.796
H16 -1.496 3.732 2.417
H17 0.261 2.193 3.163
H18 -0.043 1.033 0.315
H19 2.297 -0.693 0.359
H20 3.467 0.620 0.505
H21 2.445 1.862 -1.355
H22 0.968 0.696 -2.862
H23 0.562 -1.298 -0.687
H24 -0.470 -3.599 -2.612
H25 -0.836 -2.917 -1.018
H26 -1.984 -2.740 -2.374
H27 -2.422 0.348 2.136
H28 -2.038 -0.296 0.504
H29 -2.449 -1.410 1.835

Bonds of each atom but hydrogen, with their lengths:
C1: C2 1.331, H15 1.082, H16 1.080
C2: C1 1.331, C3 1.490, H17 1.084
C3: C2 1.490, O4 1.392, S12 1.858, H18 1.095
O4: C3 1.392, C5 1.450
C5: O4 1.450, C6 1.491, H19 1.088, H20 1.087
C6: C5 1.491, C7 1.341, H21 1.081
C7: C6 1.341, N8 1.386, H22 1.080
N8: C7 1.386, C9 1.376, H23 1.017
C9: N8 1.376, C10 1.508, O11 1.215
C10: C9 1.508, H24 1.088, H25 1.087, H26 1.087
O11: C9 1.215
S12: C3 1.858, C13 1.793, O14 1.499
C13: S12 1.793, H27 1.087, H28 1.089, H29 1.087
O14: S12 1.499

C3 [C@@H]: H18, O4, S12 clockwise seen from C2
C6=C7 Z: C5 and N8 on the same side

CCCC(=O)/C=C/C(=O)OC

atom x y z
C1 2.773 -1.523 -3.266
C2 2.251 -0.340 -2.464
C3 1.213 -0.768 -1.444
C4 0.661 0.364 -0.618
O5 1.021 1.515 -0.759
C6 -0.369 -0.009 0.397
C7 -0.930 0.913 1.181
C8 -1.953 0.529 2.181
O9 -2.356 -0.592 2.373
O10 -2.381 1.603 2.859
C11 -3.373 1.319 3.852
H12 1.966 -2.020 -3.805
H13 3.239 -2.262 -2.613
H14 3.517 -1.207 -3.996
H15 1.812 0.406 -3.127
H16 3.071 0.160 -1.949
H17 1.625 -1.510 -0.751
H18 0.366 -1.267 -1.926
H19 -0.663 -1.047 0.491
H20 -0.651 1.954 1.100
H21 -3.609 2.273 4.308
H22 -2.979 0.625 4.589
H23 -4.255 0.885 3.388

Bonds of each atom but hydrogen, with their lengths:
C1: C2 1.522, H12 1.090, H13 1.091, H14 1.089
C2: C1 1.522, C3 1.517, H15 1.090, H16 1.090
C3: C2 1.517, C4 1.506, H17 1.096, H18 1.095
C4: C3 1.506, O5 1.214, C6 1.493
O5: C4 1.214
C6: C4 1.493, C7 1.334, H19 1.083
C7: C6 1.334, C8 1.481, H20 1.081
C8: C7 1.481, O9 1.207, O10 1.340
O9: C8 1.207
O10: C8 1.340, C11 1.432
C11: O10 1.432, H21 1.083, H22 1.086, H23 1.087

C6=C7 E: C4 and C8 on opposite sides